**Geometry, computed (gas phase, Å, at the energy minimum)**

**CC(=O)[C@@H](C(=O)c1csnn1)[C@@H]1CC[C@@H]2CCC[C@H]2C1, C15H20N2O2S**

40
CC(=O)[C@@H](C(=O)c1csnn1)[C@@H]1CC[C@@H]2CCC[C@H]2C1
H -2.6618 -1.9179 -3.0185
C -1.4169 1.1047 0.1019
C -0.6542 -0.3759 1.9908
H -2.5199 0.4330 -2.6668
H -3.6466 0.3499 -1.3201
C -0.3240 0.8738 1.1588
N 3.7967 0.0990 -0.1298
H 4.7043 0.7738 2.9961
H -1.5597 -0.1579 2.5644
H -4.1143 -1.8259 -2.0491
H -0.0008 -1.9350 0.6220
H -1.4036 -2.8467 -1.2782
H -2.9418 -3.2154 -0.5115
H -2.3498 1.3395 0.6240
C -1.6397 -0.1393 -0.7385
H 2.1731 1.0751 -2.0940
N 5.0325 -0.1541 -0.3718
C -0.9120 -1.6274 1.1462
C 2.1627 0.8080 1.6064
O 1.9661 1.1051 2.7627
O 1.5411 3.0833 0.1155
C 1.3555 1.7566 -1.8565
C -1.9992 -1.3403 0.1294
H 0.1349 -0.5557 2.7195
C 3.5421 0.4719 1.1586
S 5.9734 0.0605 1.0123
H -1.1854 1.9760 -0.5156
H 1.2095 -0.1238 -0.0507
C -2.3327 -2.4051 -0.9097
H -1.1900 -2.4575 1.7985
H -0.2992 1.7343 1.8287
H -0.7103 -0.3986 -1.2637
C -2.7682 -0.1243 -1.7638
C 1.0822 0.7851 0.5394
C 1.3480 1.9931 -0.3738
C -3.0448 -1.6232 -2.0428
H -2.9191 -1.0801 0.6718
C 4.6605 0.5063 1.9544
H 1.4840 2.6989 -2.3803
H 0.4275 1.2761 -2.1661

Rotational constants (GHz): 0.602, 0.168, 0.166

**CC(=O)[C@@H](C(=O)c1csnn1)[C@@H]1CC[C@H]2CCC[C@@H]2C1, C15H20N2O2S**

40
CC(=O)[C@@H](C(=O)c1csnn1)[C@@H]1CC[C@H]2CCC[C@@H]2C1
H -0.5986 -2.7146 -2.0912
C 1.1238 0.1326 0.0586
H 4.2529 -2.4667 -1.9038
H 3.5641 -1.1144 -0.1281
C -0.3868 0.2048 -0.1983
H -1.2055 -0.0107 1.8036
H -0.3856 -1.0807 -2.7054
O -2.9995 1.1598 -0.5003
H 3.9128 0.2564 -1.1725
H 2.2325 -3.2610 -2.8859
H 1.5173 1.1202 0.3115
H 1.4559 -2.4564 -0.7126
H -5.3391 2.0243 0.6993
C -0.2026 -1.7282 -1.8420
N -3.0734 1.4216 3.0556
H 1.6228 0.2658 -2.0093
H -0.4094 1.6150 3.6499
C -1.1652 0.7417 1.0107
C 3.6112 -1.6555 -2.2439
H 1.9120 -1.6936 -3.6153
C -3.4973 1.4765 1.7594
S -5.4019 2.2053 3.1528
C 1.2864 -1.7845 -1.5660
C 1.8237 -0.4144 -1.1705
N -3.9596 1.7742 3.9160
C 2.2282 -2.1888 -2.6944
C 0.2882 1.8534 2.8463
C -0.9295 -1.1659 -0.6195
C -4.7958 1.8998 1.6199
H -1.9970 -1.0901 -0.8218
H -0.8037 -1.8610 0.2189
C 3.3269 -0.6582 -1.0922
H 4.1285 -1.1680 -3.0684
H 0.8156 2.7757 3.0696
O -0.6232 3.0601 1.0001
H -0.5561 0.9099 -1.0170
H 0.9893 1.0237 2.7612
C -0.4997 2.0031 1.5776
H 1.3266 -0.5287 0.9102
C -2.5891 1.1173 0.6372

Rotational constants (GHz): 0.840, 0.142, 0.130

**CC(=O)[C@@H](C(=O)c1csnn1)[C@@H]1CC[C@H]2CCC[C@H]2C1, C15H20N2O2S**

40
CC(=O)[C@@H](C(=O)c1csnn1)[C@@H]1CC[C@H]2CCC[C@H]2C1
H -2.7265 -2.1195 -0.2302
C -2.4207 1.8926 -0.0657
C 1.5898 -0.3748 0.2100
C 3.8726 -2.0909 2.8035
N 5.4174 -1.8510 0.9214
H -2.4585 -0.7304 -2.1926
S 5.4868 -2.4305 2.5049
H -2.3357 2.9602 -0.2633
C -0.2608 0.8500 -1.0337
H -2.4756 -0.7656 0.8534
H 0.2256 1.8158 -0.8721
C -2.1831 -1.1793 -0.1164
O 2.3890 1.6454 1.1810
C -0.6805 -1.4291 -0.1076
H -0.2294 0.3141 1.0509
C -4.0148 0.2991 -1.0575
N 4.2390 -1.4236 0.6406
H 3.9099 0.5834 -1.2103
C 2.3747 0.9436 0.1942
C 3.1010 1.3015 -1.0695
H -4.1294 1.0407 0.9876
H 1.9375 -0.9944 -0.6216
H -4.3688 0.7121 -2.0038
H -1.9321 1.5986 -2.1318
H -4.7142 -0.4824 -0.7590
H 3.5021 2.3076 -0.9949
H -4.5901 2.2302 -0.2072
H 2.4340 1.2188 -1.9270
H -0.3760 -1.8671 -1.0657
H -1.9217 1.7094 0.8858
O 1.1512 -1.2473 2.4162
C -1.7634 1.0702 -1.1886
C 0.0811 -0.1204 0.0978
C 3.3426 -1.5396 1.6636
H 0.1354 0.4457 -1.9724
C -3.8921 1.4197 -0.0055
H 3.3591 -2.2723 3.7318
C 1.9366 -1.0779 1.5115
C -2.5892 -0.2214 -1.2335
H -0.4228 -2.1412 0.6756

Rotational constants (GHz): 0.812, 0.148, 0.138

**O=C(Nc1ncncn1)C1C[C@@H]2CCC[C@H]2C1, C12H16N4O**

33
O=C(Nc1ncncn1)C1C[C@@H]2CCC[C@H]2C1
C -0.3557 -0.5908 0.6850
H -0.2550 -3.6665 -0.7109
H 4.1376 -1.2906 0.7316
C -0.8069 1.4099 -0.5840
H 3.8377 -4.9414 -1.1237
N 4.1846 -3.1272 -0.1991
C -0.5475 2.8273 -1.0640
H -2.5165 3.2542 1.6261
C 0.2444 0.3247 -0.4449
H 0.4195 3.1689 -0.6885
H -1.5507 0.0815 2.4012
H -2.4620 3.9032 -1.1312
H 1.1905 0.7436 -0.1018
N 2.2191 -1.8938 0.3193
H -1.3302 4.5617 0.0273
N 2.0513 -4.0055 -0.7551
C -1.5282 0.2020 1.3193
H -2.4740 -0.1598 0.9167
H -0.4063 2.0283 1.4004
C -1.2644 1.6213 0.8481
H -0.5386 2.9363 -2.1473
C 1.5209 -2.8897 -0.2267
H -3.2501 2.2747 0.3605
C -0.8079 -1.9051 0.1064
H 0.4256 -0.7968 1.4116
C -2.3110 2.7126 0.7043
C 3.3722 -4.0574 -0.7083
N 0.1548 -2.8457 -0.2890
H -1.6647 1.0007 -1.1333
H 0.4439 -0.2271 -1.3633
C 3.5365 -2.0791 0.2977
O -1.9651 -2.2057 -0.0863
C -1.7039 3.6317 -0.3982

Rotational constants (GHz): 1.095, 0.241, 0.214

**O=C(Nc1ncncn1)[C@@H]1C[C@H]2CCC[C@H]2C1, C12H16N4O**

33
O=C(Nc1ncncn1)[C@@H]1C[C@H]2CCC[C@H]2C1
H 0.7060 2.2314 0.7982
H 0.4240 -0.7780 -2.5263
N -1.8223 -2.8688 3.1852
H 1.6871 1.9576 -2.4741
H 2.5912 -1.8973 -2.2722
N -3.0163 -0.8303 2.9576
C -1.7907 1.4576 0.3892
O -2.2764 2.5374 0.1352
H 3.1816 -0.6983 0.0495
C 1.3107 -0.1592 -2.6928
H -3.1789 1.2055 1.8336
H -0.6888 -0.1691 -0.4221
N -2.3908 0.7248 1.4242
C 2.5182 -0.8337 -2.0478
H 1.4109 -0.0165 -3.7681
N -1.1398 -1.2648 1.5685
C -0.2881 1.5748 -1.6468
H -0.3828 2.6540 -1.5315
H 1.5068 -1.1923 -0.1834
H -3.4719 -2.3137 4.2972
C 1.1625 1.1698 -1.9342
H -0.9757 1.2630 -2.4332
H 0.7959 0.5596 1.3776
C -0.5811 0.9079 -0.3059
C -2.7956 -2.0122 3.5084
C 1.8145 0.9192 -0.5359
C 0.7070 1.1837 0.4894
H -0.2272 -3.0736 1.8978
C -1.0372 -2.4266 2.2089
H 3.4391 -0.3554 -2.3894
C -2.1514 -0.5011 1.9830
C 2.2973 -0.5398 -0.5666
H 2.6622 1.5844 -0.3731

Rotational constants (GHz): 0.810, 0.312, 0.244

**C=C(C)[C@@H]1C(=O)N[C@@H]1OC, C7H11NO2**

21
C=C(C)[C@@H]1C(=O)N[C@@H]1OC
C 0.0478 -0.2964 -1.0314
H -1.3500 -0.6367 2.8775
H 1.4164 2.1230 -0.4633
N -1.6903 0.8574 -1.2036
H 0.5401 1.6373 0.9813
H 2.3072 1.4921 0.9286
C -1.3606 -0.2440 -0.3373
C 1.3923 1.3939 0.3484
H 3.0830 -0.7260 0.5599
H 0.1871 -1.2059 -1.6144
C -1.2560 -1.0004 1.8596
H -2.5625 1.3305 -1.3738
O -1.4221 0.1196 1.0066
H 2.0998 -1.9148 -0.4599
C 2.1963 -0.9294 -0.0243
H -2.0301 -1.7494 1.6707
O -0.1157 1.4903 -2.8378
H -0.2734 -1.4561 1.7259
C 1.2628 0.0079 -0.2092
H -1.9634 -1.1439 -0.5021
C -0.5087 0.8511 -1.9016

Rotational constants (GHz): 1.599, 1.318, 0.890